Bond strengths, calculated (gas phase, 298.15 K, some bonds left out, machine-learned potential, ±2 kJ/mol)

NC(S)C(=O)OC[N+](=O)[O-]

{"bond": "N-H", "radicals_formed": "[NH]C(S)C(=O)OC[N+](=O)[O-] + [H]", "bond_dissociation_enthalpy_kj_per_mol": 430}
{"bond": "C-H", "radicals_formed": "NC(S)C(=O)O[CH][N+](=O)[O-] + [H]", "bond_dissociation_enthalpy_kj_per_mol": 421}
{"bond": "C-O", "radicals_formed": "NC(S)[C]=O + [O]C[N+](=O)[O-]", "bond_dissociation_enthalpy_kj_per_mol": 414}
{"bond": "S-H", "radicals_formed": "NC([S])C(=O)OC[N+](=O)[O-] + [H]", "bond_dissociation_enthalpy_kj_per_mol": 369}
{"bond": "C-C", "radicals_formed": "N[CH]S + O=[C]OC[N+](=O)[O-]", "bond_dissociation_enthalpy_kj_per_mol": 357}
{"bond": "C-H", "radicals_formed": "N[C](S)C(=O)OC[N+](=O)[O-] + [H]", "bond_dissociation_enthalpy_kj_per_mol": 324}
{"bond": "C-N", "radicals_formed": "[NH2] + O=C([CH]S)OC[N+](=O)[O-]", "bond_dissociation_enthalpy_kj_per_mol": 298}
{"bond": "C-N", "radicals_formed": "[CH2]OC(=O)C(N)S + O=[N+][O-]", "bond_dissociation_enthalpy_kj_per_mol": 246}
{"bond": "C-S", "radicals_formed": "N[CH]C(=O)OC[N+](=O)[O-] + [SH]", "bond_dissociation_enthalpy_kj_per_mol": 223}

NCC(N)C(=O)OCBr

{"bond": "N-H", "radicals_formed": "[NH]CC(N)C(=O)OCBr + [H]", "bond_dissociation_enthalpy_kj_per_mol": 429}
{"bond": "N-H", "radicals_formed": "[NH]C(CN)C(=O)OCBr + [H]", "bond_dissociation_enthalpy_kj_per_mol": 424}
{"bond": "C-H", "radicals_formed": "NCC(N)C(=O)O[CH]Br + [H]", "bond_dissociation_enthalpy_kj_per_mol": 418}
{"bond": "C-O", "radicals_formed": "NCC(N)[C]=O + [O]CBr", "bond_dissociation_enthalpy_kj_per_mol": 397}
{"bond": "C-H", "radicals_formed": "N[CH]C(N)C(=O)OCBr + [H]", "bond_dissociation_enthalpy_kj_per_mol": 390}
{"bond": "C-N", "radicals_formed": "[NH2] + [CH2]C(N)C(=O)OCBr", "bond_dissociation_enthalpy_kj_per_mol": 364}
{"bond": "C-C", "radicals_formed": "N[CH]CN + O=[C]OCBr", "bond_dissociation_enthalpy_kj_per_mol": 361}
{"bond": "C-N", "radicals_formed": "NC[CH]C(=O)OCBr + [NH2]", "bond_dissociation_enthalpy_kj_per_mol": 340}
{"bond": "C-H", "radicals_formed": "NC[C](N)C(=O)OCBr + [H]", "bond_dissociation_enthalpy_kj_per_mol": 332}
{"bond": "C-Br", "radicals_formed": "[CH2]OC(=O)C(N)CN + [Br]", "bond_dissociation_enthalpy_kj_per_mol": 283}
{"bond": "C-C", "radicals_formed": "[CH2]N + N[CH]C(=O)OCBr", "bond_dissociation_enthalpy_kj_per_mol": 264}

NCC(N)C(=O)OCC(N)=O

{"bond": "N-H", "radicals_formed": "[NH]C(=O)COC(=O)C(N)CN + [H]", "bond_dissociation_enthalpy_kj_per_mol": 484}
{"bond": "C-N", "radicals_formed": "NCC(N)C(=O)OC[C]=O + [NH2]", "bond_dissociation_enthalpy_kj_per_mol": 438}
{"bond": "N-H", "radicals_formed": "[NH]CC(N)C(=O)OCC(N)=O + [H]", "bond_dissociation_enthalpy_kj_per_mol": 434}
{"bond": "N-H", "radicals_formed": "[NH]C(CN)C(=O)OCC(N)=O + [H]", "bond_dissociation_enthalpy_kj_per_mol": 425}
{"bond": "C-O", "radicals_formed": "NCC(N)[C]=O + NC(=O)C[O]", "bond_dissociation_enthalpy_kj_per_mol": 425}
{"bond": "C-H", "radicals_formed": "NCC(N)C(=O)O[CH]C(N)=O + [H]", "bond_dissociation_enthalpy_kj_per_mol": 410}
{"bond": "C-H", "radicals_formed": "N[CH]C(N)C(=O)OCC(N)=O + [H]", "bond_dissociation_enthalpy_kj_per_mol": 393}
{"bond": "C-N", "radicals_formed": "[NH2] + [CH2]C(N)C(=O)OCC(N)=O", "bond_dissociation_enthalpy_kj_per_mol": 384}
{"bond": "C-C", "radicals_formed": "N[CH]CN + NC(=O)CO[C]=O", "bond_dissociation_enthalpy_kj_per_mol": 380}
{"bond": "C-C", "radicals_formed": "[CH2]OC(=O)C(N)CN + N[C]=O", "bond_dissociation_enthalpy_kj_per_mol": 379}
{"bond": "C-N", "radicals_formed": "NC[CH]C(=O)OCC(N)=O + [NH2]", "bond_dissociation_enthalpy_kj_per_mol": 358}
{"bond": "C-H", "radicals_formed": "NC[C](N)C(=O)OCC(N)=O + [H]", "bond_dissociation_enthalpy_kj_per_mol": 347}
{"bond": "C-C", "radicals_formed": "[CH2]N + N[CH]C(=O)OCC(N)=O", "bond_dissociation_enthalpy_kj_per_mol": 287}

NCC(N)C(=O)OCC=O

{"bond": "N-H", "radicals_formed": "[NH]CC(N)C(=O)OCC=O + [H]", "bond_dissociation_enthalpy_kj_per_mol": 419}
{"bond": "N-H", "radicals_formed": "[NH]C(CN)C(=O)OCC=O + [H]", "bond_dissociation_enthalpy_kj_per_mol": 419}
{"bond": "C-O", "radicals_formed": "NCC(N)[C]=O + [O]CC=O", "bond_dissociation_enthalpy_kj_per_mol": 415}
{"bond": "C-H", "radicals_formed": "N[CH]C(N)C(=O)OCC=O + [H]", "bond_dissociation_enthalpy_kj_per_mol": 388}
{"bond": "C-H", "radicals_formed": "NCC(N)C(=O)OC[C]=O + [H]", "bond_dissociation_enthalpy_kj_per_mol": 376}
{"bond": "C-H", "radicals_formed": "NCC(N)C(=O)O[CH]C=O + [H]", "bond_dissociation_enthalpy_kj_per_mol": 376}
{"bond": "C-C", "radicals_formed": "N[CH]CN + O=[C]OCC=O", "bond_dissociation_enthalpy_kj_per_mol": 367}
{"bond": "C-N", "radicals_formed": "[NH2] + [CH2]C(N)C(=O)OCC=O", "bond_dissociation_enthalpy_kj_per_mol": 366}
{"bond": "C-N", "radicals_formed": "NC[CH]C(=O)OCC=O + [NH2]", "bond_dissociation_enthalpy_kj_per_mol": 341}
{"bond": "C-C", "radicals_formed": "[CH2]OC(=O)C(N)CN + [CH]=O", "bond_dissociation_enthalpy_kj_per_mol": 340}
{"bond": "C-H", "radicals_formed": "NC[C](N)C(=O)OCC=O + [H]", "bond_dissociation_enthalpy_kj_per_mol": 330}
{"bond": "C-C", "radicals_formed": "[CH2]N + N[CH]C(=O)OCC=O", "bond_dissociation_enthalpy_kj_per_mol": 269}

NCC(N)C(=O)OCO

{"bond": "O-H", "radicals_formed": "NCC(N)C(=O)OC[O] + [H]", "bond_dissociation_enthalpy_kj_per_mol": 448}
{"bond": "N-H", "radicals_formed": "[NH]C(CN)C(=O)OCO + [H]", "bond_dissociation_enthalpy_kj_per_mol": 430}
{"bond": "C-O", "radicals_formed": "[CH2]OC(=O)C(N)CN + [OH]", "bond_dissociation_enthalpy_kj_per_mol": 421}
{"bond": "N-H", "radicals_formed": "[NH]CC(N)C(=O)OCO + [H]", "bond_dissociation_enthalpy_kj_per_mol": 421}
{"bond": "C-H", "radicals_formed": "NCC(N)C(=O)O[CH]O + [H]", "bond_dissociation_enthalpy_kj_per_mol": 411}
{"bond": "C-O", "radicals_formed": "NCC(N)[C]=O + [O]CO", "bond_dissociation_enthalpy_kj_per_mol": 409}
{"bond": "C-H", "radicals_formed": "N[CH]C(N)C(=O)OCO + [H]", "bond_dissociation_enthalpy_kj_per_mol": 381}
{"bond": "C-N", "radicals_formed": "[NH2] + [CH2]C(N)C(=O)OCO", "bond_dissociation_enthalpy_kj_per_mol": 365}
{"bond": "C-C", "radicals_formed": "N[CH]CN + O=[C]OCO", "bond_dissociation_enthalpy_kj_per_mol": 361}
{"bond": "C-N", "radicals_formed": "NC[CH]C(=O)OCO + [NH2]", "bond_dissociation_enthalpy_kj_per_mol": 340}
{"bond": "C-H", "radicals_formed": "NC[C](N)C(=O)OCO + [H]", "bond_dissociation_enthalpy_kj_per_mol": 326}
{"bond": "C-C", "radicals_formed": "[CH2]N + N[CH]C(=O)OCO", "bond_dissociation_enthalpy_kj_per_mol": 267}

NCC(N)C(=O)OC[N+](=O)[O-]

{"bond": "N-H", "radicals_formed": "[NH]CC(N)C(=O)OC[N+](=O)[O-] + [H]", "bond_dissociation_enthalpy_kj_per_mol": 431}
{"bond": "N-H", "radicals_formed": "[NH]C(CN)C(=O)OC[N+](=O)[O-] + [H]", "bond_dissociation_enthalpy_kj_per_mol": 428}
{"bond": "C-H", "radicals_formed": "NCC(N)C(=O)O[CH][N+](=O)[O-] + [H]", "bond_dissociation_enthalpy_kj_per_mol": 417}
{"bond": "C-O", "radicals_formed": "NCC(N)[C]=O + [O]C[N+](=O)[O-]", "bond_dissociation_enthalpy_kj_per_mol": 409}
{"bond": "C-H", "radicals_formed": "N[CH]C(N)C(=O)OC[N+](=O)[O-] + [H]", "bond_dissociation_enthalpy_kj_per_mol": 381}
{"bond": "C-C", "radicals_formed": "N[CH]CN + O=[C]OC[N+](=O)[O-]", "bond_dissociation_enthalpy_kj_per_mol": 373}
{"bond": "C-N", "radicals_formed": "[NH2] + [CH2]C(N)C(=O)OC[N+](=O)[O-]", "bond_dissociation_enthalpy_kj_per_mol": 366}
{"bond": "C-N", "radicals_formed": "NC[CH]C(=O)OC[N+](=O)[O-] + [NH2]", "bond_dissociation_enthalpy_kj_per_mol": 341}
{"bond": "C-H", "radicals_formed": "NC[C](N)C(=O)OC[N+](=O)[O-] + [H]", "bond_dissociation_enthalpy_kj_per_mol": 322}
{"bond": "C-C", "radicals_formed": "[CH2]N + N[CH]C(=O)OC[N+](=O)[O-]", "bond_dissociation_enthalpy_kj_per_mol": 264}
{"bond": "C-N", "radicals_formed": "[CH2]OC(=O)C(N)CN + O=[N+][O-]", "bond_dissociation_enthalpy_kj_per_mol": 246}